# Heats of reaction, computed (isolated molecules, 298.15 K, ±3 kJ/mol)

reaction: heat of reaction (kJ/mol); Gibbs energy of reaction (kJ/mol)
N#CC1CCC2CCCC12 + ClCl → N#CC1CCC2CC(Cl)CC12 + Cl: -130.6; -127.7